## Acidities (calculated, gas phase, 298.15 K, from a machine-learned potential, ±2 kJ/mol)

### COCNC(=O)OCC1CC1

| ion formed | atom | deprotonation enthalpy (kJ/mol) |
| --- | --- | --- |
| COC[N-]C(=O)OCC1CC1 | N | 1495 |

### CC(=O)NCNc1cccc(C2CC2)c1

| ion formed | atom | deprotonation enthalpy (kJ/mol) |
| --- | --- | --- |
| CC(=O)[N-]CNc1cccc(C2CC2)c1 | N | 1469 |
| CC(=O)NC[N-]c1cccc(C2CC2)c1 | N | 1492 |
| [CH2-]C(=O)NCNc1cccc(C2CC2)c1 | C | 1542 |

### C=C(CO)C1CC1

| ion formed | atom | deprotonation enthalpy (kJ/mol) |
| --- | --- | --- |
| C=C(C[O-])C1CC1 | O | 1562 |

### CCC(N)CSC

| ion formed | atom | deprotonation enthalpy (kJ/mol) |
| --- | --- | --- |
| CCC([NH-])CSC | N | 1627 |

### CC(=O)Nc1cc2ccc([N+](=O)[O-])cc2o1

| ion formed | atom | deprotonation enthalpy (kJ/mol) |
| --- | --- | --- |
| CC(=O)[N-]c1cc2ccc([N+](=O)[O-])cc2o1 | N | 1363 |
| [CH2-]C(=O)Nc1cc2ccc([N+](=O)[O-])cc2o1 | C | 1467 |

### CN(C)c1cccc(NC(=O)CCl)c1

| ion formed | atom | deprotonation enthalpy (kJ/mol) |
| --- | --- | --- |
| CN(C)c1cccc([N-]C(=O)CCl)c1 | N | 1445 |
| CN(C)c1cccc(NC(=O)[CH-]Cl)c1 | C | 1506 |

### C=CCNC(=O)c1cccc(Cl)c1

| ion formed | atom | deprotonation enthalpy (kJ/mol) |
| --- | --- | --- |
| C=CC[N-]C(=O)c1cccc(Cl)c1 | N | 1449 |

### CS(=O)(=O)c1cnc(Br)nc1

| ion formed | atom | deprotonation enthalpy (kJ/mol) |
| --- | --- | --- |
| [CH2-]S(=O)(=O)c1cnc(Br)nc1 | C | 1460 |